Dissociation curves of carbon dioxide (O=C=O) and carbon disulfide (S=C=S), C···S (calculated, gas phase, molecules kept rigid in the shapes that they have in contact, zero with the same shapes far apart, ±0.4 kJ/mol)

distance (Å): interaction energy (kJ/mol)
3.26: -2.5
3.46: -5.5
3.66: -6.2
3.86: -5.9
4.06: -5.1
4.36: -3.9
4.66: -2.9
5.16: -1.6
5.66: -0.9
6.66: -0.4
7.66: -0.2
9.66: 0.0